# Computed reaction enthalpies from bond strengths (gas phase, 298.15 K, bond dissociation enthalpies in kcal/mol, machine-learned potential, ±0.4 kcal/mol)

OB(O)CBr + hydrogen chloride (Cl) -> OB(O)CCl + hydrogen bromide (Br)
Broken: C-Br in OB(O)CBr 67.8, Cl-H in hydrogen chloride (Cl) 103.0
Formed: C-Cl in OB(O)CCl 81.1, Br-H in hydrogen bromide (Br) 87.2
ΔH = 170.8 - 168.3 = 2.5 kcal/mol